Computed forces (±0.2 kcal/mol/Å), one bond to hydrogen stretched or pressed. Atoms in the order of the SMILES, hydrogens last

molecule                                      bond     relaxed length (Å)  length (Å)  force on H, away from its neighbour (kcal/mol/Å)  energy above the relaxed shape (kcal/mol)
O=[N+]([O-])c1ccc([C@H]2CC[C@H](B(O)O)C2)cc1  C11–H25  1.097               1.427       -94.9                                             21.4